**Geometry and vibrations (calculated, isolated molecules, Å, at the energy minimum)**

C=C([C@H]1CCC[C@H]1C(=O)O[C@@]1(C)CCN1)[Si](C)(C)C, C15H27NO2Si

Frequencies (harmonic, cm-1): 24, 36, 50, 58, 68, 107, 113, 129, 135, 143, 158, 169, 177, 180, 184, 203, 207, 216, 222, 239, 262, 280, 303, 315, 328, 389, 411, 430, 479, 506, 535, 622, 627, 648, 676, 696, 699, 700, 711, 737, 741, 759, 770, 777, 804, 830, 852, 860, 862, 870, 880, 908, 921, 927, 952, 957, 964, 983, 1001, 1012, 1028, 1035, 1036, 1083, 1107, 1141, 1164, 1170, 1197, 1205, 1213, 1219, 1230, 1243, 1252, 1284, 1286, 1290, 1294, 1297, 1306, 1325, 1332, 1342, 1348, 1385, 1402, 1412, 1416, 1451, 1455, 1459, 1463, 1468, 1470, 1478, 1483, 1489, 1492, 1492, 1505, 1514, 1528, 1646, 1771, 2996, 3025, 3026, 3027, 3043, 3044, 3050, 3059, 3071, 3100, 3100, 3104, 3106, 3108, 3109, 3111, 3112, 3113, 3114, 3119, 3124, 3126, 3131, 3157, 3182, 3205, 3536
Zero-point energy: 10.849 eV
Entropy at 298.15 K (vibrations below 60 cm^-1 counted as 60): 648.4 J/(mol K)
Rotational constants (GHz): 0.404, 0.327, 0.220

46
C15H27NO2Si
C 0.846 -0.109 1.997
C 0.678 0.822 1.047
C 1.634 0.938 -0.121
C 3.066 0.443 0.072
C 3.640 0.545 -1.338
C 2.491 0.081 -2.254
C 1.189 0.205 -1.424
C 0.632 -1.159 -1.089
O 1.301 -2.109 -0.759
O -0.707 -1.183 -1.193
C -1.405 -2.437 -0.905
C -1.127 -3.431 -1.999
C -1.287 -2.804 0.586
C -2.592 -2.006 0.771
N -2.803 -2.114 -0.689
Si -0.720 2.067 1.182
C -1.732 1.731 2.716
C 0.026 3.779 1.301
C -1.821 1.997 -0.328
H 1.665 -0.819 1.981
H 0.156 -0.193 2.828
H 1.702 1.996 -0.402
H 3.063 -0.598 0.394
H 3.609 1.034 0.809
H 4.541 -0.051 -1.475
H 3.896 1.584 -1.553
H 2.428 0.680 -3.161
H 2.636 -0.956 -2.551
H 0.414 0.765 -1.940
H -0.070 -3.678 -2.040
H -1.705 -4.332 -1.810
H -1.440 -3.014 -2.957
H -1.418 -3.872 0.740
H -0.398 -2.454 1.095
H -3.381 -2.461 1.366
H -2.404 -0.989 1.119
H -3.135 -1.292 -1.177
H -2.545 2.456 2.789
H -1.127 1.819 3.619
H -2.178 0.736 2.705
H 0.683 3.861 2.168
H 0.610 4.028 0.413
H -0.757 4.533 1.400
H -2.661 2.685 -0.215
H -2.215 0.992 -0.485
H -1.281 2.282 -1.232

C=C(C1CCCCC1)N(C)C, C10H19N

Frequencies (harmonic, cm-1): 66, 88, 127, 167, 194, 243, 259, 288, 308, 317, 361, 413, 437, 458, 496, 503, 574, 644, 738, 788, 805, 821, 828, 862, 905, 911, 942, 951, 1031, 1051, 1056, 1075, 1082, 1094, 1123, 1124, 1159, 1175, 1198, 1234, 1269, 1276, 1293, 1297, 1324, 1338, 1366, 1375, 1379, 1387, 1390, 1419, 1438, 1452, 1481, 1489, 1491, 1495, 1497, 1499, 1510, 1512, 1515, 1533, 1668, 2964, 2972, 2998, 3011, 3015, 3021, 3022, 3027, 3071, 3073, 3076, 3082, 3086, 3091, 3094, 3132, 3143, 3192, 3276
Zero-point energy: 7.559 eV
Entropy at 298.15 K (vibrations below 60 cm^-1 counted as 60): 432.5 J/(mol K)
Rotational constants (GHz): 2.149, 0.662, 0.570

30
C10H19N
C 1.332 -0.188 -2.035
C 0.594 -0.637 -1.005
C -0.209 0.293 -0.120
C 0.282 0.229 1.332
C -0.589 1.079 2.251
C -0.657 2.524 1.769
C -1.119 2.591 0.318
C -0.229 1.745 -0.588
N 0.577 -1.987 -0.617
C 1.364 -2.888 -1.430
C -0.716 -2.555 -0.273
H 1.903 -0.846 -2.669
H 1.390 0.866 -2.247
H -1.253 -0.045 -0.134
H 1.313 0.593 1.356
H 0.310 -0.805 1.677
H -1.600 0.660 2.273
H -0.208 1.037 3.273
H 0.336 2.975 1.850
H -1.324 3.107 2.407
H -2.148 2.226 0.251
H -1.128 3.626 -0.029
H 0.788 2.148 -0.567
H -0.578 1.803 -1.619
H 1.339 -3.877 -0.977
H 0.990 -2.967 -2.460
H 2.397 -2.550 -1.464
H -1.194 -1.992 0.523
H -1.399 -2.593 -1.132
H -0.563 -3.571 0.085

C=C([C@H]1CCNC1)S(C)(=O)=O, C7H13NO2S

Frequencies (harmonic, cm-1): 60, 71, 96, 171, 182, 202, 227, 274, 306, 325, 352, 438, 466, 520, 572, 599, 637, 701, 722, 787, 829, 879, 885, 943, 963, 965, 973, 976, 1002, 1023, 1028, 1106, 1133, 1154, 1174, 1228, 1269, 1294, 1307, 1328, 1337, 1352, 1361, 1367, 1370, 1447, 1458, 1461, 1490, 1498, 1502, 1513, 1666, 3036, 3044, 3060, 3062, 3068, 3116, 3126, 3128, 3148, 3167, 3182, 3246, 3512
Zero-point energy: 5.510 eV
Entropy at 298.15 K (vibrations below 60 cm^-1 counted as 60): 435.8 J/(mol K)
Rotational constants (GHz): 1.716, 0.749, 0.677

24
C7H13NO2S
C -0.587 -1.743 1.716
C -0.372 -0.740 0.863
C 0.320 -0.881 -0.462
C -0.654 -0.804 -1.661
C 0.165 -0.073 -2.729
N 0.971 0.906 -2.001
C 1.409 0.184 -0.810
S -1.023 0.844 1.357
C 0.197 1.480 2.470
O -2.215 0.635 2.124
O -1.051 1.701 0.203
H -1.151 -1.598 2.626
H -0.213 -2.734 1.497
H 0.788 -1.867 -0.446
H -0.997 -1.791 -1.965
H -1.524 -0.203 -1.399
H 0.838 -0.769 -3.236
H -0.447 0.416 -3.483
H 0.344 1.640 -1.689
H 1.609 0.884 -0.003
H 2.342 -0.335 -1.033
H 1.155 1.561 1.966
H 0.259 0.823 3.332
H -0.163 2.465 2.762

C=C([C@H]1CCNO1)S(N)(=O)=O, C5H10N2O3S

Frequencies (harmonic, cm-1): 77, 107, 127, 174, 194, 208, 273, 282, 316, 350, 414, 472, 500, 573, 591, 609, 644, 682, 729, 737, 850, 872, 907, 908, 957, 967, 997, 1013, 1046, 1091, 1109, 1162, 1177, 1230, 1266, 1292, 1310, 1332, 1354, 1365, 1385, 1442, 1491, 1503, 1508, 1560, 1684, 3056, 3069, 3081, 3129, 3143, 3150, 3253, 3419, 3516, 3642
Zero-point energy: 4.543 eV
Entropy at 298.15 K (vibrations below 60 cm^-1 counted as 60): 421.0 J/(mol K)
Rotational constants (GHz): 1.787, 0.823, 0.714

21
C5H10N2O3S
C 1.911 -1.628 -0.358
C 1.028 -0.698 -0.009
C 0.137 0.048 -0.966
C -1.258 -0.560 -1.148
C -2.125 0.694 -1.199
N -1.490 1.605 -0.257
O -0.082 1.403 -0.508
S 0.834 -0.326 1.705
N 1.580 1.124 1.806
O 1.611 -1.222 2.497
O -0.579 -0.217 1.936
H 2.489 -2.151 0.390
H 2.056 -1.881 -1.400
H 0.656 0.122 -1.923
H -1.311 -1.170 -2.046
H -1.522 -1.168 -0.285
H -2.115 1.149 -2.189
H -3.154 0.522 -0.892
H -1.619 1.202 0.671
H 1.940 1.277 2.738
H 1.014 1.876 1.437